Electron affinities of radicals (calculated, gas phase, 298.15 K, machine-learned potential, ±0.5 kcal/mol)

radical: anion; electron affinity (kcal/mol)
[O]C(=O)c1ccc(Br)cc1: O=C([O-])c1ccc(Br)cc1; 88.5
N#C[CH]NC(=O)CC(F)(F)F: N#C[CH-]NC(=O)CC(F)(F)F; 47.2
N#CC[N]C(=O)CC(F)(F)F: N#CC[N-]C(=O)CC(F)(F)F; 89.2
N#CCNC(=O)[CH]C(F)(F)F: N#CCNC(=O)[CH-]C(F)(F)F; 69.0
Cc1ccc([C]2CCCC2=O)cc1: Cc1ccc([C-]2CCCC2=O)cc1; 44.3
Cc1ccc(C2CC[CH]C2=O)cc1: Cc1ccc(C2CC[CH-]C2=O)cc1; 43.2
CC[N]C(=O)NCC(=O)O: CC[N-]C(=O)NCC(=O)O; 76.2
CCNC(=O)[N]CC(=O)O: CCNC(=O)[N-]CC(=O)O; 76.2
CCNC(=O)N[CH]C(=O)O: CCNC(=O)N[CH-]C(=O)O; 35.4
[CH2]C(=O)OCCCCN(C)C: [CH2-]C(=O)OCCCCN(C)C; 42.2
[S]c1cnccc1Br: [S-]c1cnccc1Br; 66.4
[CH2]C(=O)OCC(O)C(O)S(C)(=O)=O: [CH2-]C(=O)OCC(O)C(O)S(C)(=O)=O; 64.6
CC(=O)OCC([O])C(O)S(C)(=O)=O: CC(=O)OCC([O-])C(O)S(C)(=O)=O; 84.0
CC(=O)OCC(O)[C](O)S(C)(=O)=O: CC(=O)OCC(O)[C-](O)S(C)(=O)=O; 45.3
CC(=O)OCC(O)C([O])S(C)(=O)=O: CC(=O)OCC(O)C([O-])S(C)(=O)=O; 87.3
[CH2]S(=O)(=O)C(O)C(O)COC(C)=O: [CH2-]S(=O)(=O)C(O)C(O)COC(C)=O; 65.2